Calculated geometry (gas phase, Å, at the energy minimum)

C(=N/CCSc1nn[nH]n1)/[C@H]1C[C@@H]2CCCSC[C@H]2S1, C12H19N5S3:

Rotational constants (GHz): 0.552, 0.114, 0.106

39
C(=N/CCSc1nn[nH]n1)/[C@H]1C[C@@H]2CCCSC[C@H]2S1 C12H19N5S3
S -2.032 -1.605 4.059
H 0.621 -1.226 -2.748
H -1.741 -2.636 2.006
C -0.060 0.187 -0.773
H -0.264 1.791 2.979
H -1.592 2.625 2.203
C -1.628 0.088 4.558
H 5.626 -1.935 -1.847
S 2.463 -0.495 -4.950
H -0.261 -1.429 -4.261
N 4.020 -0.748 -1.467
H -2.026 0.139 5.571
S -0.300 -1.432 0.054
N 4.467 -1.552 -3.496
C -1.118 0.383 -1.827
N 4.816 -1.469 -2.219
N 3.081 -0.305 -2.268
C -1.270 1.648 2.571
C 1.008 0.294 -4.224
C -1.187 0.714 1.370
C 0.079 -0.694 -3.533
H -2.349 2.081 4.356
C -2.198 1.219 3.705
H -2.848 -1.289 1.802
N -1.092 0.024 -3.048
H -2.175 0.665 0.896
C -0.177 1.220 0.346
H 1.337 1.071 -3.536
H -2.017 0.904 -1.497
H 0.795 1.335 0.833
H -0.545 0.195 4.633
C 3.369 -0.803 -3.498
C -0.782 -0.729 1.675
C -1.901 -1.587 2.252
H 0.091 -0.753 2.331
H -3.183 0.943 3.320
H 0.935 0.196 -1.212
H -0.462 2.195 -0.056
H 0.499 0.768 -5.061

C(=N/CCSc1nn[nH]n1)/[C@H]1C[C@@H]2CCCSC[C@@H]2S1, C12H19N5S3:

Rotational constants (GHz): 0.399, 0.171, 0.133

39
C(=N/CCSc1nn[nH]n1)/[C@H]1C[C@@H]2CCCSC[C@@H]2S1 C12H19N5S3
H 0.333 0.097 1.278
H -2.263 -0.712 -1.716
H 0.049 1.271 -3.683
C -0.077 0.643 -1.583
H -2.409 -3.209 2.841
H -0.372 3.841 1.592
H -3.078 -1.243 -3.188
S -2.291 -3.709 -1.788
N -1.206 -2.174 0.233
H 2.227 -0.590 2.847
C -2.103 -1.092 -2.728
C 0.176 2.899 1.602
H 1.711 -0.696 0.573
C 0.618 2.545 0.190
H -0.498 2.138 1.997
C 1.394 0.233 1.052
S 1.540 3.099 2.773
H 1.066 3.428 -0.268
H 2.311 1.431 4.221
H -0.382 -0.251 -1.042
N -1.351 -0.172 -3.573
C -1.373 -2.427 -2.672
H 3.229 0.640 2.095
N -2.155 -3.041 1.882
N -2.663 -3.738 0.877
S -0.865 2.099 -0.805
C 1.415 0.890 -1.392
H -1.242 -2.825 -3.677
H 1.740 1.666 -2.090
C -0.479 0.578 -3.028
C 2.197 0.381 2.344
C 1.659 1.388 3.348
H 2.612 1.763 0.171
N -1.297 -2.109 1.540
H -0.390 -2.320 -2.215
C -2.043 -3.171 -0.154
H 1.992 -0.014 -1.594
C 1.600 1.372 0.045
H 0.667 1.090 3.694

C(=N\CCSc1nn[nH]n1)/[C@H]1C[C@H]2CCCSC[C@H]2S1, C12H19N5S3:

Rotational constants (GHz): 0.367, 0.208, 0.165

39
C(=N\CCSc1nn[nH]n1)/[C@H]1C[C@H]2CCCSC[C@H]2S1 C12H19N5S3
H 1.110 0.424 -0.757
C 0.461 -1.553 -2.354
H -1.461 3.651 0.963
C -0.852 1.706 1.568
N 0.367 -4.132 2.445
C -0.126 2.869 -0.575
H 0.649 0.883 3.838
H -0.874 -0.425 -0.043
N 0.347 1.396 1.838
C -1.202 2.702 0.491
H 2.695 0.112 2.930
H -2.185 0.970 -2.418
C -0.302 1.780 -1.669
S -2.666 2.160 -0.432
H -0.951 -3.261 -0.201
H -0.233 3.856 -1.020
H -0.319 -0.285 2.935
N 0.270 -2.321 1.144
C 0.942 -0.189 -2.826
C -1.604 -0.351 -0.848
H 1.967 -0.321 -3.180
N -0.438 -3.342 0.675
H 1.783 1.552 -1.899
C 1.809 -0.406 2.568
H 1.915 -0.551 1.496
H -2.582 -0.588 -0.431
C 0.766 -2.851 2.258
H 1.001 -1.844 -1.451
H -0.378 2.291 -2.631
H 0.859 2.803 -0.114
C 0.541 0.387 2.873
H -1.702 1.257 2.093
H 0.646 -2.310 -3.117
S 1.831 -2.030 3.362
N -0.397 -4.423 1.418
C 0.936 0.884 -1.734
S -1.314 -1.683 -2.041
C -1.659 1.048 -1.468
H 0.352 0.136 -3.687

C(=N\CNc1nncs1)/[C@]12CCCCC[C@H]1CCSC2, C14H22N4S2:

Rotational constants (GHz): 0.551, 0.196, 0.173

42
C(=N\CNc1nncs1)/[C@]12CCCCC[C@H]1CCSC2 C14H22N4S2
H -1.378 -0.274 -1.186
H -0.921 0.636 -3.567
C 0.379 0.592 -0.345
C 0.803 -2.029 3.263
H 0.707 -0.016 1.742
C 0.271 -1.079 -2.277
H -2.779 1.365 -2.031
H -2.301 -0.998 2.709
H -1.074 3.860 -1.665
C 2.624 -3.485 2.890
H -1.282 3.415 0.773
C -1.964 2.026 -2.338
H -2.722 3.618 -1.125
H 3.320 -4.256 2.605
C -1.241 2.597 0.052
C -1.377 -1.434 2.334
H 0.166 -2.450 -0.612
C -1.770 3.106 -1.283
H 1.268 -2.957 -1.900
C 0.896 -2.099 -1.342
H 0.751 2.677 -0.770
S 2.332 -1.397 -0.478
H -0.468 -1.578 -2.908
C -0.736 1.164 -2.628
N 1.906 -1.599 3.806
H -2.286 2.504 -3.265
S 0.960 -3.534 2.418
C 1.879 0.356 -0.553
H -0.276 -0.476 3.843
H 1.046 -0.697 -2.948
N 2.956 -2.455 3.596
H 2.452 0.834 0.243
H -1.892 1.808 0.438
C 0.201 2.092 -0.027
H 0.141 1.793 -2.812
N -0.394 -1.370 3.391
N -1.081 -0.801 1.056
H -1.584 -2.485 2.125
C -0.009 -0.140 0.923
C -0.426 0.096 -1.572
H 2.194 0.797 -1.500
H 0.706 2.273 0.926

C(=N\CNc1nncs1)/[C@]12CCCCC[C@@H]1CCSC2, C14H22N4S2:

Rotational constants (GHz): 0.500, 0.217, 0.194

42
C(=N\CNc1nncs1)/[C@]12CCCCC[C@@H]1CCSC2 C14H22N4S2
C 2.558 -1.851 0.206
H 2.142 -3.779 -0.424
H -3.531 -1.392 0.581
C -0.173 0.422 -0.945
H 0.973 -0.081 0.910
N 1.664 -1.151 -0.703
C -0.921 -0.596 -1.833
H -0.192 -1.108 -2.458
C 0.896 -0.296 -0.159
H -2.019 -4.530 2.446
H -1.799 1.743 -0.656
S -0.066 -4.791 0.952
N -0.734 -2.887 2.515
H -1.466 -0.409 1.474
H 0.927 0.763 -2.740
C 0.949 3.445 -0.523
S -1.838 -1.886 -0.982
H -2.743 0.794 1.397
H 1.600 2.132 1.023
C -1.161 1.142 0.002
N 0.444 -2.483 1.936
H 1.676 4.255 -0.444
H 0.836 3.577 1.623
H -1.612 -0.053 -2.483
H 2.346 1.947 -1.142
C 0.761 2.811 0.848
H 0.014 3.897 -0.868
C 1.456 2.439 -1.546
H -3.552 -0.232 -0.751
H 1.781 2.965 -2.446
C -1.118 -4.050 2.102
H 2.622 -1.371 1.185
C -0.560 2.080 1.078
H 3.548 -1.912 -0.237
C 0.446 1.389 -1.985
C -2.074 0.182 0.784
C -2.904 -0.769 -0.054
H -0.454 1.505 2.001
N 2.088 -3.213 0.408
C 0.910 -3.366 1.099
H -0.390 1.894 -2.480
H -1.332 2.825 1.291